**Conformers of CS(=O)(=O)CNC(=O)Cc1ccccc1, calculated (gas phase, atoms numbered as in the SMILES, hydrogens last, ±0.4 kJ/mol)**

| conformer | shape | energy above the lowest (kJ/mol) |
| --- | --- | --- |
| 1 | C1-S2-C5-N6 -65°; S2-C5-N6-C7 98°; C5-N6-C7-O8 14°; N6-C7-C9-C10 90°; C7-C9-C10-C11 78° | 0.0 |
| 2 | C1-S2-C5-N6 -67°; S2-C5-N6-C7 98°; C5-N6-C7-O8 14°; N6-C7-C9-C10 89°; C7-C9-C10-C11 -95° | 0.0 |
| 3 | C1-S2-C5-N6 -70°; S2-C5-N6-C7 94°; C5-N6-C7-O8 5°; N6-C7-C9-C10 4°; C7-C9-C10-C11 75° | 0.8 |
| 4 | C1-S2-C5-N6 69°; S2-C5-N6-C7 -96°; C5-N6-C7-O8 -3°; N6-C7-C9-C10 -2°; C7-C9-C10-C11 93° | 0.9 |